Distorted molecules: calculated positions (Å), relaxed positions (Å), forces (kJ/mol/Å, ±0.9) and work on the way back, half of force times distance (kJ/mol); atoms in the order of the SMILES, hydrogens last

CC(=O)CC/C=C/F:

C1: at (-2.284, -0.522, 0.981); relaxed (-2.298, -0.492, 0.978); force (-146.6, 40.6, -31.5); work (1.7)
C2: at (-1.266, 0.041, 0.065); relaxed (-1.279, 0.064, 0.021); force (-26.1, -23.7, -404.7); work (8.8)
O3: at (-1.343, -0.102, -1.188); relaxed (-1.351, -0.124, -1.173); force (0.0, 10.5, 292.2); work (2.1)
C4: at (-0.169, 0.871, 0.620); relaxed (-0.162, 0.890, 0.630); force (73.4, -2.2, 58.9); work (0.5)
C5: at (1.045, 1.009, -0.295); relaxed (1.044, 1.023, -0.292); force (-25.3, 80.4, -30.0); work (0.5)
C6: at (1.826, -0.235, -0.383); relaxed (1.833, -0.249, -0.364); force (107.4, -94.7, 150.0); work (2.5)
C7: at (1.789, -1.049, -1.419); relaxed (1.787, -1.051, -1.417); force (-25.7, 44.6, -13.6); work (0.0)
F8: at (2.471, -2.185, -1.469); relaxed (2.487, -2.198, -1.457); force (35.6, -55.2, 7.3); work (0.7)
H9: at (-1.819, -1.296, 1.566); relaxed (-1.833, -1.279, 1.572); force (3.8, -29.1, 42.9); work (-0.1)
H10: at (-2.653, 0.293, 1.645); relaxed (-2.633, 0.279, 1.672); force (27.8, -66.7, -23.2); work (0.4)
H11: at (-3.153, -0.935, 0.400); relaxed (-3.142, -0.901, 0.431); force (96.0, 35.7, 56.3); work (2.0)
H12: at (-0.607, 1.851, 0.804); relaxed (-0.593, 1.872, 0.849); force (-1.7, 13.5, 21.8); work (0.6)
H13: at (0.150, 0.444, 1.582); relaxed (0.116, 0.461, 1.595); force (-15.9, 27.0, -5.4); work (0.5)
H14: at (1.683, 1.826, 0.070); relaxed (1.685, 1.828, 0.068); force (-17.7, -21.2, -1.0); work (0.0)
H15: at (0.716, 1.293, -1.297); relaxed (0.695, 1.300, -1.285); force (-8.6, 2.2, 11.9); work (0.2)
H16: at (2.426, -0.558, 0.509); relaxed (2.443, -0.537, 0.483); force (-54.5, 36.2, -90.8); work (1.1)
H17: at (1.210, -0.864, -2.297); relaxed (1.202, -0.886, -2.309); force (-21.9, 2.1, -41.3); work (0.3)

Sum of the work: 21.7 kJ/mol. Energy above the relaxed shape: 22.2 kJ/mol

C[C@@H](CC#N)OC(=O)CC=O:

C1: at (1.212, 0.502, -1.687); relaxed (1.206, 0.497, -1.631); force (-18.7, -99.5, 177.8); work (5.3)
C2: at (-0.098, -0.183, -1.227); relaxed (-0.088, -0.181, -1.234); force (126.1, -79.9, 10.0); work (0.5)
C3: at (-0.118, -1.622, -1.693); relaxed (-0.118, -1.638, -1.668); force (-37.6, -178.4, 7.5); work (1.5)
C4: at (-1.385, -2.347, -1.292); relaxed (-1.364, -2.299, -1.281); force (138.7, 132.3, -45.1); work (4.4)
N5: at (-2.414, -2.749, -0.971); relaxed (-2.358, -2.799, -0.970); force (-51.8, -43.9, 16.7); work (-0.3)
O6: at (-0.268, -0.223, 0.209); relaxed (-0.210, -0.209, 0.200); force (37.5, 47.1, -25.1); work (1.5)
C7: at (-0.711, 0.939, 0.796); relaxed (-0.664, 0.918, 0.771); force (61.0, -217.4, -92.4); work (4.9)
O8: at (-1.037, 1.887, 0.171); relaxed (-1.011, 1.897, 0.167); force (-36.3, 130.2, -29.7); work (0.2)
C9: at (-0.688, 0.740, 2.251); relaxed (-0.653, 0.788, 2.268); force (382.5, 128.9, -69.4); work (9.2)
C10: at (0.731, 1.031, 2.815); relaxed (0.732, 1.016, 2.826); force (146.8, -5.2, -235.6); work (-1.2)
O11: at (1.703, 1.288, 2.103); relaxed (1.697, 1.269, 2.151); force (-161.3, -27.3, 97.7); work (3.1)
H12: at (1.310, 0.464, -2.771); relaxed (1.314, 0.487, -2.715); force (9.1, -3.0, 18.2); work (0.5)
H13: at (1.118, 1.511, -1.323); relaxed (1.207, 1.528, -1.290); force (35.6, 47.9, -17.0); work (1.7)
H14: at (2.061, 0.000, -1.129); relaxed (2.055, -0.021, -1.185); force (-74.4, 59.6, -92.0); work (2.2)
H15: at (-0.919, 0.311, -1.635); relaxed (-0.945, 0.355, -1.637); force (-135.2, 95.0, -61.5); work (3.9)
H16: at (0.724, -2.193, -1.231); relaxed (0.718, -2.172, -1.219); force (-49.3, 48.0, -45.3); work (0.4)
H17: at (-0.043, -1.701, -2.805); relaxed (-0.012, -1.693, -2.751); force (7.0, 19.9, 89.2); work (2.6)
H18: at (-1.236, 1.435, 2.716); relaxed (-1.328, 1.526, 2.702); force (-249.9, 243.5, 158.2); work (21.5)
H19: at (-0.936, -0.187, 2.562); relaxed (-0.987, -0.204, 2.575); force (-93.8, -294.0, 71.5); work (5.4)
H20: at (0.895, 0.967, 3.879); relaxed (0.810, 0.937, 3.922); force (-35.7, -3.5, 66.2); work (3.0)

Sum of the work: 70.2 kJ/mol. Energy above the relaxed shape: 69.5 kJ/mol

FC(F)(F)c1ccc(/C=C/C=C\C=C/CCl)cc1:

F1: at (-2.934, 5.321, -1.299); relaxed (-2.916, 5.291, -1.300); force (2.8, -8.0, -13.2); work (0.2)
C2: at (-1.798, 5.421, -0.614); relaxed (-1.766, 5.434, -0.633); force (189.8, 18.5, -229.2); work (5.3)
F3: at (-2.084, 5.855, 0.561); relaxed (-2.085, 5.876, 0.593); force (-44.5, 90.6, 173.8); work (3.8)
F4: at (-1.015, 6.400, -1.257); relaxed (-1.075, 6.409, -1.230); force (-116.7, -96.0, 80.0); work (4.1)
C5: at (-1.001, 4.142, -0.557); relaxed (-0.992, 4.151, -0.572); force (39.9, 76.2, -4.5); work (0.6)
C6: at (0.398, 4.182, -0.574); relaxed (0.395, 4.167, -0.602); force (-39.7, -182.6, 22.0); work (1.1)
C7: at (1.116, 2.976, -0.459); relaxed (1.097, 2.974, -0.502); force (-210.4, 50.7, -24.4); work (2.5)
C8: at (0.433, 1.746, -0.348); relaxed (0.434, 1.751, -0.366); force (-2.6, 104.6, -17.0); work (0.4)
C9: at (1.212, 0.545, -0.291); relaxed (1.225, 0.527, -0.260); force (47.1, -58.6, 26.5); work (1.2)
C10: at (0.764, -0.685, -0.004); relaxed (0.757, -0.708, 0.006); force (-77.6, -100.4, 33.1); work (1.6)
C11: at (1.622, -1.850, 0.081); relaxed (1.628, -1.857, 0.090); force (58.2, -83.4, 7.4); work (0.5)
C12: at (1.248, -3.169, 0.345); relaxed (1.256, -3.129, 0.359); force (-18.9, 286.0, -29.6); work (5.4)
C13: at (-0.109, -3.580, 0.592); relaxed (-0.103, -3.571, 0.598); force (-32.8, -80.3, 17.8); work (-0.4)
C14: at (-0.481, -4.853, 0.917); relaxed (-0.490, -4.822, 0.908); force (49.6, 148.8, -62.5); work (2.4)
C15: at (0.424, -6.009, 1.079); relaxed (0.408, -5.990, 1.095); force (-77.6, -14.8, 152.8); work (1.7)
Cl16: at (0.094, -7.227, -0.151); relaxed (0.065, -7.246, -0.146); force (-7.1, -45.8, -34.0); work (0.5)
C17: at (-0.965, 1.750, -0.334); relaxed (-0.968, 1.757, -0.347); force (19.9, 37.2, 21.3); work (0.0)
C18: at (-1.668, 2.951, -0.409); relaxed (-1.675, 2.942, -0.444); force (-17.7, -120.3, -20.5); work (1.0)
H19: at (0.917, 5.085, -0.695); relaxed (0.922, 5.104, -0.708); force (46.0, 101.7, -11.4); work (1.2)
H20: at (2.161, 3.003, -0.534); relaxed (2.179, 2.988, -0.526); force (123.7, -6.7, 4.9); work (1.2)
H21: at (2.276, 0.645, -0.423); relaxed (2.294, 0.649, -0.403); force (30.1, 15.3, -15.4); work (0.1)
H22: at (-0.298, -0.841, 0.214); relaxed (-0.302, -0.852, 0.173); force (33.0, 11.7, -15.5); work (0.2)
H23: at (2.700, -1.598, -0.076); relaxed (2.681, -1.665, -0.081); force (-89.1, -55.4, 11.7); work (2.7)
H24: at (2.023, -3.880, 0.387); relaxed (2.038, -3.875, 0.385); force (70.7, -71.3, 1.3); work (0.4)
H25: at (-0.902, -2.829, 0.509); relaxed (-0.886, -2.829, 0.516); force (33.4, -32.7, 2.7); work (0.3)
H26: at (-1.527, -5.023, 1.004); relaxed (-1.545, -5.021, 1.038); force (-61.0, -34.5, 21.5); work (0.9)
H27: at (1.456, -5.750, 1.017); relaxed (1.459, -5.745, 1.005); force (59.6, 12.7, -4.5); work (0.1)
H28: at (0.224, -6.463, 2.086); relaxed (0.235, -6.472, 2.054); force (29.7, 16.6, -96.3); work (1.6)
H29: at (-1.482, 0.809, -0.242); relaxed (-1.513, 0.828, -0.265); force (-20.4, 3.7, -7.6); work (0.4)
H30: at (-2.743, 2.906, -0.435); relaxed (-2.755, 2.933, -0.432); force (-17.2, 16.2, 8.8); work (0.3)

Sum of the work: 41.2 kJ/mol. Energy above the relaxed shape: 41.4 kJ/mol

COS(=O)(=O)c1cccc(CCl)c1:

C1: at (-2.363, -1.420, -1.328); relaxed (-2.370, -1.401, -1.355); force (34.3, 106.7, -35.6); work (1.4)
O2: at (-1.198, -1.531, -2.153); relaxed (-1.205, -1.526, -2.191); force (68.3, 4.6, -23.7); work (0.2)
S3: at (-0.307, -0.218, -2.360); relaxed (-0.316, -0.233, -2.372); force (73.0, -344.7, 115.0); work (1.6)
O4: at (0.643, -0.628, -3.323); relaxed (0.651, -0.597, -3.342); force (30.4, 34.9, -16.9); work (0.8)
O5: at (-1.190, 0.835, -2.534); relaxed (-1.168, 0.894, -2.545); force (-139.6, 259.2, -46.3); work (6.4)
C6: at (0.442, -0.124, -0.749); relaxed (0.469, -0.091, -0.805); force (-142.2, 203.8, -140.5); work (5.4)
C7: at (1.499, -0.942, -0.483); relaxed (1.521, -0.951, -0.498); force (42.6, -154.6, -177.6); work (2.5)
C8: at (2.100, -0.877, 0.693); relaxed (2.130, -0.844, 0.744); force (241.9, 36.2, 357.0); work (13.3)
C9: at (1.688, 0.118, 1.654); relaxed (1.691, 0.110, 1.658); force (270.2, -341.1, -77.8); work (1.6)
C10: at (0.732, 0.939, 1.355); relaxed (0.642, 0.968, 1.344); force (-580.3, 362.2, -138.9); work (32.1)
C11: at (0.104, 1.919, 2.344); relaxed (0.165, 1.981, 2.333); force (208.4, 155.8, -29.9); work (11.4)
Cl12: at (-1.181, 1.329, 3.339); relaxed (-1.194, 1.327, 3.310); force (-92.1, -78.2, 38.8); work (0.1)
C13: at (0.025, 0.886, 0.093); relaxed (0.024, 0.864, 0.098); force (130.1, -120.8, 48.7); work (1.4)
H14: at (-2.827, -2.375, -1.446); relaxed (-2.886, -2.350, -1.442); force (-66.3, -20.5, -6.8); work (1.7)
H15: at (-2.927, -0.536, -1.692); relaxed (-2.997, -0.588, -1.711); force (-11.6, -83.7, 37.3); work (2.2)
H16: at (-2.069, -1.283, -0.291); relaxed (-2.073, -1.230, -0.322); force (-0.5, 7.3, 16.3); work (-0.1)
H17: at (1.858, -1.609, -1.253); relaxed (1.854, -1.673, -1.229); force (-12.4, -12.9, -0.2); work (0.4)
H18: at (2.996, -1.510, 0.971); relaxed (2.952, -1.498, 0.998); force (-124.3, 68.4, -53.2); work (2.4)
H19: at (2.152, 0.170, 2.594); relaxed (2.170, 0.189, 2.625); force (59.1, -4.0, 102.0); work (2.1)
H20: at (0.895, 2.226, 3.049); relaxed (0.944, 2.252, 3.037); force (-28.2, 1.7, -22.8); work (-0.5)
H21: at (-0.272, 2.857, 1.866); relaxed (-0.214, 2.872, 1.844); force (37.3, -93.3, 10.5); work (0.3)
H22: at (-0.759, 1.547, -0.250); relaxed (-0.788, 1.524, -0.178); force (1.8, 13.4, 44.6); work (1.4)

Sum of the work: 88.1 kJ/mol. Energy above the relaxed shape: 86.3 kJ/mol

O=C[C@@H]1C[C@@H]1c1ccc(F)cc1:

O1: at (-1.284, -2.656, 2.013); relaxed (-1.284, -2.656, 2.013); force (4.2, -1.1, 6.2); work (0.0)
C2: at (-1.090, -2.005, 1.013); relaxed (-1.090, -2.005, 1.013); force (-18.1, -24.2, -8.8); work (0.0)
C3: at (-2.037, -1.006, 0.484); relaxed (-2.037, -1.006, 0.484); force (21.1, -100.4, 37.0); work (0.0)
C4: at (-2.049, -0.786, -1.015); relaxed (-2.049, -0.786, -1.015); force (14.6, -104.6, -80.6); work (0.0)
C5: at (-1.416, 0.183, -0.151); relaxed (-1.480, 0.269, -0.134); force (-298.6, 428.1, 100.3); work (28.8)
C6: at (-0.016, 0.559, -0.111); relaxed (-0.016, 0.559, -0.111); force (122.9, -37.1, -18.5); work (0.0)
C7: at (0.734, 0.582, -1.284); relaxed (0.734, 0.582, -1.284); force (13.5, 5.1, 0.1); work (0.0)
C8: at (2.092, 0.885, -1.261); relaxed (2.092, 0.885, -1.261); force (0.4, 5.8, -4.8); work (0.0)
C9: at (2.683, 1.165, -0.045); relaxed (2.683, 1.165, -0.045); force (3.6, -0.2, -1.3); work (0.0)
F10: at (3.994, 1.456, -0.012); relaxed (3.994, 1.456, -0.012); force (-2.4, -1.2, 0.3); work (0.0)
C11: at (1.972, 1.154, 1.143); relaxed (1.972, 1.154, 1.143); force (-1.9, 5.8, -1.8); work (0.0)
C12: at (0.619, 0.850, 1.098); relaxed (0.619, 0.850, 1.098); force (-4.6, 1.7, 7.0); work (0.0)
H13: at (-0.162, -2.135, 0.424); relaxed (-0.162, -2.135, 0.424); force (-0.5, 2.9, 2.4); work (0.0)
H14: at (-2.968, -0.932, 1.027); relaxed (-2.968, -0.932, 1.027); force (7.8, 17.8, 2.2); work (0.0)
H15: at (-1.355, -1.382, -1.590); relaxed (-1.355, -1.382, -1.590); force (-13.2, -28.4, -5.5); work (0.0)
H16: at (-3.008, -0.620, -1.479); relaxed (-3.008, -0.620, -1.479); force (7.6, 19.5, 0.9); work (0.0)
H17: at (-2.113, 1.130, 0.034); relaxed (-2.113, 1.130, 0.034); force (143.7, -183.7, -35.9); work (0.0)
H18: at (0.254, 0.363, -2.228); relaxed (0.254, 0.363, -2.228); force (0.6, -3.1, 0.8); work (0.0)
H19: at (2.686, 0.903, -2.164); relaxed (2.686, 0.903, -2.164); force (-0.9, 0.6, 1.9); work (0.0)
H20: at (2.476, 1.375, 2.072); relaxed (2.476, 1.375, 2.072); force (-1.2, -0.5, -0.9); work (0.0)
H21: at (0.048, 0.827, 2.017); relaxed (0.048, 0.827, 2.017); force (1.3, -2.7, -0.8); work (0.0)

Sum of the work: 28.8 kJ/mol. Energy above the relaxed shape: 30.6 kJ/mol